# Vibrations (calculated, isolated molecules, harmonic)

## CCc1ccc(Cl)nn1, C6H7ClN2

Harmonic vibrations (cm^-1): 30, 81, 200, 213, 280, 342, 396, 400, 435, 552, 640, 665, 780, 794, 816, 853, 987, 996, 1050, 1076, 1085, 1098, 1170, 1180, 1251, 1278, 1354, 1374, 1413, 1451, 1491, 1506, 1515, 1585, 1621, 3041, 3056, 3107, 3126, 3132, 3193, 3223
Zero-point energy: 3.337 eV
Entropy at 298.15 K (vibrations below 60 cm^-1 counted as 60): 380.8 J/(mol K)
Rotational constants (GHz): 4.538, 0.711, 0.653

## CCc1ccc(F)nn1, C6H7FN2

Harmonic vibrations (cm^-1): 28, 98, 220, 223, 336, 363, 448, 456, 505, 576, 646, 744, 784, 795, 854, 857, 989, 992, 1048, 1085, 1092, 1115, 1192, 1256, 1273, 1314, 1361, 1389, 1414, 1484, 1491, 1506, 1516, 1610, 1636, 3040, 3056, 3107, 3125, 3132, 3197, 3226
Zero-point energy: 3.384 eV
Entropy at 298.15 K (vibrations below 60 cm^-1 counted as 60): 369.0 J/(mol K)
Rotational constants (GHz): 4.615, 0.995, 0.883

## CCc1ccc(N(C)C)nn1, C8H13N3

Harmonic vibrations (cm^-1): 30, 63, 83, 143, 151, 168, 208, 235, 262, 361, 371, 390, 461, 500, 516, 580, 650, 708, 785, 794, 820, 840, 969, 984, 992, 1040, 1079, 1087, 1092, 1127, 1137, 1167, 1194, 1223, 1250, 1276, 1296, 1366, 1382, 1410, 1415, 1446, 1466, 1487, 1489, 1501, 1505, 1508, 1513, 1519, 1541, 1594, 1646, 2990, 3007, 3037, 3047, 3090, 3101, 3107, 3119, 3126, 3141, 3170, 3182, 3223
Zero-point energy: 5.589 eV
Entropy at 298.15 K (vibrations below 60 cm^-1 counted as 60): 441.6 J/(mol K)
Rotational constants (GHz): 2.992, 0.597, 0.529

## CCc1ccc(N)nn1, C6H9N3

Harmonic vibrations (cm^-1): 27, 96, 212, 220, 320, 345, 360, 424, 438, 506, 552, 634, 654, 754, 790, 794, 846, 858, 987, 990, 1048, 1062, 1091, 1117, 1133, 1196, 1267, 1280, 1337, 1366, 1411, 1416, 1489, 1493, 1505, 1516, 1606, 1633, 1659, 3038, 3050, 3102, 3120, 3128, 3182, 3198, 3570, 3686
Zero-point energy: 4.061 eV
Entropy at 298.15 K (vibrations below 60 cm^-1 counted as 60): 377.2 J/(mol K)
Rotational constants (GHz): 4.550, 1.015, 0.896

## CCc1ccc(OC)nn1, C7H10N2O

Harmonic vibrations (cm^-1): 37, 83, 128, 194, 203, 237, 247, 356, 372, 437, 475, 555, 590, 644, 746, 785, 798, 839, 856, 986, 996, 1042, 1058, 1085, 1093, 1118, 1185, 1188, 1216, 1266, 1279, 1345, 1364, 1387, 1413, 1460, 1490, 1493, 1506, 1508, 1510, 1519, 1599, 1649, 3039, 3049, 3059, 3104, 3123, 3128, 3139, 3172, 3188, 3217
Zero-point energy: 4.498 eV
Entropy at 298.15 K (vibrations below 60 cm^-1 counted as 60): 403.4 J/(mol K)
Rotational constants (GHz): 3.912, 0.740, 0.663

## CCc1ccc(S(C)(=O)=O)nn1, C7H10N2O2S

Harmonic vibrations (cm^-1): 26, 34, 62, 148, 155, 197, 229, 246, 280, 306, 344, 361, 392, 458, 507, 530, 577, 639, 662, 774, 795, 799, 823, 865, 976, 981, 988, 1007, 1057, 1078, 1087, 1102, 1162, 1178, 1203, 1254, 1278, 1350, 1358, 1376, 1384, 1414, 1452, 1455, 1464, 1492, 1506, 1516, 1591, 1618, 3042, 3059, 3068, 3108, 3127, 3133, 3173, 3193, 3195, 3222
Zero-point energy: 4.640 eV
Entropy at 298.15 K (vibrations below 60 cm^-1 counted as 60): 454.3 J/(mol K)
Rotational constants (GHz): 2.269, 0.434, 0.411